**Bond strengths (calculated, gas phase, 298.15 K, some bonds left out, from a machine-learned potential, ±0.02 eV)**

CC(C)(C)CBc1ccncc1:

| bond | radicals formed | bond dissociation enthalpy (eV) |
| --- | --- | --- |
| C-C | tert-butyl radical (C[C](C)C) + [CH2]Bc1ccncc1 | 3.375 |
| C-C | methyl radical ([CH3]) + C[C](C)CBc1ccncc1 | 3.375 |
| C-H | CC(C)(C)[CH]Bc1ccncc1 + hydrogen atom ([H]) | 3.914 |
| C-H | [CH2]C(C)(C)CBc1ccncc1 + hydrogen atom ([H]) | 4.436 |
| B-H | CC(C)(C)C[B]c1ccncc1 + hydrogen atom ([H]) | 4.458 |
| C-B | [CH2]C(C)(C)C + [BH]c1ccncc1 | 4.505 |
| C-H | CC(C)(C)CBc1c[c]ncc1 + hydrogen atom ([H]) | 4.641 |
| C-H | CC(C)(C)CBc1[c]cncc1 + hydrogen atom ([H]) | 4.855 |
| C-B | [BH]CC(C)(C)C + [c]1ccncc1 | 5.020 |

CC(C)BCC(N)=O:

| bond | radicals formed | bond dissociation enthalpy (eV) |
| --- | --- | --- |
| C-C | methyl radical ([CH3]) + C[CH]BCC(N)=O | 3.297 |
| C-C | [CH2]BC(C)C + N[C]=O | 3.544 |
| C-H | C[C](C)BCC(N)=O + hydrogen atom ([H]) | 3.655 |
| C-H | CC(C)B[CH]C(N)=O + hydrogen atom ([H]) | 4.014 |
| C-N | CC(C)BC[C]=O + amino radical ([NH2]) | 4.263 |
| C-B | isopropyl radical (C[CH]C) + [BH]CC(N)=O | 4.323 |
| C-B | [BH]C(C)C + [CH2]C(N)=O | 4.403 |
| B-H | CC(C)[B]CC(N)=O + hydrogen atom ([H]) | 4.505 |
| N-H | CC(C)BCC([NH])=O + hydrogen atom ([H]) | 4.863 |